Geometry and vibrations, computed (isolated molecules, Å, at the energy minimum):

O=C(c1c[nH]cc1S(=O)(=O)Nc1ccccc1)c1[nH]nnc1F, C13H10FN5O3S:

Harmonic vibrations (cm^-1): 18, 28, 33, 38, 64, 98, 114, 135, 148, 170, 206, 215, 240, 263, 293, 314, 343, 353, 382, 403, 417, 465, 501, 510, 545, 564, 583, 623, 625, 632, 641, 647, 668, 693, 705, 709, 734, 752, 771, 775, 820, 851, 853, 861, 898, 912, 920, 939, 987, 1003, 1004, 1019, 1050, 1079, 1102, 1116, 1132, 1172, 1182, 1196, 1206, 1233, 1247, 1250, 1256, 1308, 1317, 1351, 1362, 1387, 1401, 1439, 1455, 1474, 1517, 1528, 1533, 1564, 1579, 1625, 1643, 1651, 1681, 3177, 3187, 3197, 3209, 3226, 3286, 3288, 3507, 3630, 3672
Zero-point energy: 6.379 eV
Entropy at 298.15 K (vibrations below 60 cm^-1 counted as 60): 588.9 J/(mol K)
Rotational constants (GHz): 0.436, 0.156, 0.148

33
O=C(c1c[nH]cc1S(=O)(=O)Nc1ccccc1)c1[nH]nnc1F C13H10FN5O3S
H -1.6360 3.5273 1.0973
H 0.7742 1.0697 3.0560
C 1.6650 -1.4287 1.1667
H -2.1477 0.3408 -0.6008
C -0.3526 1.8380 -1.5449
O -1.2441 -1.5556 -0.9519
C -1.0234 3.3323 0.2307
H 2.4281 -2.1112 0.8412
N -0.3531 -3.9411 -1.8087
N 0.9753 -5.4193 -1.0544
F 1.7959 -4.3504 0.8083
C -0.1872 -0.1912 1.5134
N -2.0375 1.1131 0.0496
C 0.6389 4.0279 -1.3797
C 0.5199 2.8051 -2.0303
C 0.3524 -1.2879 0.7604
H 2.8011 -0.3574 2.5675
H 1.1115 2.5976 -2.9105
N 1.9195 -0.4804 2.1043
O -2.7287 -0.6259 1.6258
H -0.0527 5.2367 0.2534
H -0.4397 0.8769 -2.0353
H -1.0556 -3.5399 -2.4097
C 0.1747 -3.3552 -0.7049
N 0.1193 -5.1580 -2.0179
O -1.7928 1.5080 2.4972
H 1.3209 4.7779 -1.7534
C -0.1323 4.2838 -0.2502
C -0.3020 -2.0169 -0.3176
C -1.1254 2.1034 -0.4163
C 1.0197 -4.3506 -0.2542
S -1.8089 0.4552 1.5366
C 0.8030 0.2759 2.3324

C[C@](CCN)([C@H](B(O)O)C(N)=O)n1cc(N)nn1, C8H17BN6O3:

Harmonic vibrations (cm^-1): 36, 51, 67, 77, 97, 106, 127, 157, 178, 197, 204, 218, 242, 266, 272, 299, 333, 342, 352, 357, 381, 397, 422, 488, 495, 504, 523, 566, 605, 617, 657, 666, 682, 711, 724, 742, 761, 788, 823, 841, 858, 871, 900, 960, 967, 982, 1032, 1040, 1049, 1056, 1088, 1119, 1121, 1130, 1144, 1154, 1168, 1183, 1221, 1236, 1258, 1287, 1298, 1325, 1366, 1392, 1402, 1407, 1420, 1428, 1441, 1458, 1489, 1498, 1505, 1519, 1538, 1616, 1632, 1657, 1660, 1718, 2991, 3047, 3056, 3066, 3069, 3118, 3127, 3142, 3309, 3494, 3553, 3563, 3574, 3585, 3652, 3699, 3843
Zero-point energy: 7.863 eV
Entropy at 298.15 K (vibrations below 60 cm^-1 counted as 60): 570.4 J/(mol K)
Rotational constants (GHz): 0.602, 0.363, 0.269

35
C[C@](CCN)([C@H](B(O)O)C(N)=O)n1cc(N)nn1 C8H17BN6O3
N -1.0716 -0.7399 1.5083
N -0.7186 -0.5660 0.2370
N 1.6205 -2.1049 1.3737
N -2.7777 -3.4196 0.0705
H 0.9450 -1.8202 2.0633
H -3.0220 -3.8900 0.9285
O 3.6476 0.7355 -0.8825
H -0.6229 0.6905 -2.0888
C 0.3559 0.5832 -1.6259
O 2.8544 2.3994 0.5721
H -0.5917 1.6544 1.5061
C -0.3183 1.8401 0.4665
H 1.4284 0.3712 1.6476
C 1.5838 0.1968 0.5812
O 2.5040 -1.6606 -0.6497
H 3.5946 2.8755 0.1877
N -2.6046 1.5350 -0.4265
C -1.9587 -2.3223 0.3265
H -3.4122 2.0088 -0.8073
N -1.8313 -1.8160 1.5712
H 0.5018 2.5571 0.4782
B 2.7637 1.1403 0.0538
H 1.7466 -3.0873 1.2032
H -1.1793 2.7857 -1.2656
H 0.9606 1.4498 -1.8915
H -1.7614 3.3805 0.2778
H -1.1115 -1.5666 -1.6113
C 1.9394 -1.2634 0.3695
C -1.2432 -1.5340 -0.5482
H 0.8545 -0.3032 -2.0140
C -1.4924 2.4696 -0.2690
H 3.4581 -0.1914 -1.1161
H -2.8801 1.1598 0.4733
H -2.3807 -4.0709 -0.5869
C 0.2196 0.5232 -0.1125

C[C@](CCN)([C@@H](B(O)O)C(N)=O)n1cc(N)nn1, C8H17BN6O3:

Harmonic vibrations (cm^-1): 24, 56, 63, 74, 77, 101, 130, 146, 184, 187, 197, 221, 241, 257, 275, 291, 312, 335, 339, 346, 355, 402, 437, 485, 512, 530, 534, 559, 575, 601, 647, 667, 686, 710, 726, 733, 749, 790, 795, 819, 837, 846, 917, 935, 967, 1003, 1038, 1044, 1050, 1056, 1077, 1090, 1110, 1124, 1142, 1150, 1170, 1192, 1226, 1256, 1268, 1294, 1303, 1328, 1354, 1365, 1391, 1400, 1404, 1423, 1435, 1449, 1469, 1489, 1504, 1524, 1534, 1617, 1640, 1658, 1658, 1748, 3002, 3045, 3051, 3078, 3083, 3104, 3134, 3160, 3310, 3490, 3552, 3565, 3576, 3650, 3699, 3723, 3844
Zero-point energy: 7.856 eV
Entropy at 298.15 K (vibrations below 60 cm^-1 counted as 60): 576.4 J/(mol K)
Rotational constants (GHz): 0.588, 0.349, 0.264

35
C[C@](CCN)([C@@H](B(O)O)C(N)=O)n1cc(N)nn1 C8H17BN6O3
H -1.3643 -1.6941 -0.0231
C -1.5068 0.7275 -1.2860
C -0.8287 -1.1846 0.7718
H 0.5067 -0.4485 -2.6270
H -0.3835 -1.9353 1.4206
C 0.7568 -1.3887 -2.1341
H -3.4331 2.2819 -2.5589
O -0.3082 0.8788 3.4369
H -0.7356 -2.3615 -3.1330
H 2.1769 -0.5662 -0.7857
H 0.6450 -0.8718 3.6014
H 0.2206 2.7996 0.9913
N -0.4187 2.6201 -1.6710
B 0.1968 1.3282 2.2444
O -0.1065 2.5948 1.8773
N 0.3214 1.8968 -0.8574
C 1.2361 -1.1122 -0.7165
N 1.4238 -1.2943 3.1253
H -2.1606 -0.1219 -1.2777
H 1.4717 -2.0537 -0.2145
C 0.2846 -0.3129 0.1994
H -2.3142 3.3952 -3.0520
N -0.3370 0.7632 -0.6032
H 1.6042 -1.8137 -2.6819
H -1.5239 -0.5911 1.3660
C 1.9755 -0.6462 2.0623
O 3.1004 -0.9004 1.6689
H -0.1935 -3.1731 -1.8413
H 2.0553 -1.8677 3.6569
N -2.4824 2.4192 -2.8610
C -1.5416 1.9299 -1.9581
N -0.4318 -2.2466 -2.1749
H 1.8259 1.0144 0.8284
C 1.1026 0.3778 1.3388
H -0.8339 1.5571 3.8679

CP(C)C(=O)CC1CC1, C7H13OP:

Harmonic vibrations (cm^-1): 10, 45, 74, 139, 150, 161, 200, 220, 252, 295, 354, 368, 440, 542, 686, 736, 748, 777, 810, 830, 847, 877, 906, 916, 960, 972, 1002, 1035, 1050, 1077, 1140, 1158, 1202, 1227, 1255, 1318, 1321, 1332, 1426, 1461, 1461, 1466, 1475, 1479, 1481, 1520, 1719, 3027, 3035, 3043, 3075, 3123, 3133, 3135, 3140, 3144, 3146, 3190, 3228, 3241
Zero-point energy: 5.057 eV
Entropy at 298.15 K (vibrations below 60 cm^-1 counted as 60): 441.4 J/(mol K)
Rotational constants (GHz): 2.622, 0.768, 0.687

22
CP(C)C(=O)CC1CC1 C7H13OP
H -0.8496 1.3392 1.5625
O -0.5704 -0.7108 -1.9069
H 1.5285 0.8711 -2.6606
H -0.8288 -2.2306 0.4148
C 0.0641 -0.8297 -0.8797
C -2.4313 -0.1591 1.9989
C 2.1029 0.7480 0.2120
H 1.9380 -0.7351 -3.2738
C 2.1702 0.0043 -2.5108
H 1.4736 1.5751 -0.1159
H 3.1451 1.0618 0.1727
P 1.9195 -0.7406 -0.8612
C -0.6240 -1.1558 0.4348
H -2.6172 -0.4974 -0.1776
C -1.8950 -0.3724 0.6154
H 0.0543 -0.9819 1.2730
H 1.8718 0.5040 1.2471
H 3.2153 0.2930 -2.6135
H -3.5013 -0.1631 2.1378
H -2.4790 1.7596 0.8678
H -1.8658 -0.5702 2.8223
C -1.8209 0.9906 1.2409